Bond strengths, computed (gas phase, 298.15 K, from a machine-learned potential, ±2 kJ/mol):

C#Cc1ccnc(-c2ccccc2)c1

bond: radicals formed; bond dissociation enthalpy (kJ/mol)
C-C: [C]#C + [c]1ccnc(-c2ccccc2)c1; 579.6
C-H: [C]#Cc1ccnc(-c2ccccc2)c1 + [H]; 555.4
C-H: C#Cc1[c]cnc(-c2ccccc2)c1 + [H]; 481.0
C-C: C#Cc1c[c]ncc1 + [c]1ccccc1; 479.1
C-H: C#Cc1[c]c(-c2ccccc2)ncc1 + [H]; 472.4
C-H: C#Cc1ccnc(-c2cc[c]cc2)c1 + [H]; 472.3
C-H: C#Cc1ccnc(-c2c[c]ccc2)c1 + [H]; 471.0
C-H: C#Cc1ccnc(-c2[c]cccc2)c1 + [H]; 466.2
C-H: C#Cc1c[c]nc(-c2ccccc2)c1 + [H]; 448.6

CC(=O)OC(N)NC(=O)c1ccccc1

C-H: CC(=O)OC(N)NC(=O)c1cc[c]cc1 + [H]; 472.4
C-H: CC(=O)OC(N)NC(=O)c1c[c]ccc1 + [H]; 472.3
C-H: CC(=O)OC(N)NC(=O)c1[c]cccc1 + [H]; 465.5
N-H: CC(=O)OC(N)[N]C(=O)c1ccccc1 + [H]; 448.4
N-H: CC(=O)OC([NH])NC(=O)c1ccccc1 + [H]; 436.3
C-C: CC(=O)OC(N)N[C]=O + [c]1ccccc1; 426.2
C-O: C[C]=O + NC([O])NC(=O)c1ccccc1; 419.3
C-H: [CH2]C(=O)OC(N)NC(=O)c1ccccc1 + [H]; 410.0
C-N: CC(=O)OC([NH])N + O=[C]c1ccccc1; 404.4
C-N: CC(=O)O[CH]N + [NH]C(=O)c1ccccc1; 399.5
C-H: CC(=O)O[C](N)NC(=O)c1ccccc1 + [H]; 394.7
C-C: [CH3] + NC(NC(=O)c1ccccc1)O[C]=O; 391.7
C-N: CC(=O)O[CH]NC(=O)c1ccccc1 + [NH2]; 373.5
C-O: CC([O])=O + N[CH]NC(=O)c1ccccc1; 367.6

CC(O)=C[N+](=O)[O-]

C-H: CC(O)=[C][N+](=O)[O-] + [H]; 504.0
C-O: C[C]=C[N+](=O)[O-] + [OH]; 492.8
C-C: [CH3] + O=[N+]([O-])C=[C]O; 447.5
O-H: CC([O])=C[N+](=O)[O-] + [H]; 405.5
C-H: [CH2]C(O)=C[N+](=O)[O-] + [H]; 386.2
C-N: [CH]=C(C)O + O=[N+][O-]; 340.8

CSC(=O)C[N+](=O)[O-]

C-H: CSC(=O)[CH][N+](=O)[O-] + [H]; 408.6
C-H: [CH2]SC(=O)C[N+](=O)[O-] + [H]; 403.7
C-S: [CH3] + O=C([S])C[N+](=O)[O-]; 325.3
C-C: CS[C]=O + [CH2][N+](=O)[O-]; 322.4
C-S: C[S] + O=[C]C[N+](=O)[O-]; 313.5
C-N: [CH2]C(=O)SC + O=[N+][O-]; 209.2

C=CC(OCC=CSC)OC(C)=O

C-H: [CH]=CC(OCC=CSC)OC(C)=O + [H]; 468.9
C-H: C=[C]C(OCC=CSC)OC(C)=O + [H]; 466.1
C-H: C=CC(OC[C]=CSC)OC(C)=O + [H]; 457.2
C-H: C=CC(OCC=[C]SC)OC(C)=O + [H]; 431.1
C-C: [CH]=C + CSC=CCO[CH]OC(C)=O; 430.9
C-C: [CH2]OC(C=C)OC(C)=O + [CH]=CSC; 426.4
C-O: C=CC([O])OCC=CSC + C[C]=O; 419.5
C-H: [CH2]C(=O)OC(C=C)OCC=CSC + [H]; 413.4
C-H: [CH2]SC=CCOC(C=C)OC(C)=O + [H]; 397.7
C-C: C=CC(O[C]=O)OCC=CSC + [CH3]; 392.9
C-S: [CH]=CCOC(C=C)OC(C)=O + C[S]; 368.5
C-H: C=C[C](OCC=CSC)OC(C)=O + [H]; 363.6
C-H: C=CC(O[CH]C=CSC)OC(C)=O + [H]; 346.6
C-O: C=C[CH]OCC=CSC + CC([O])=O; 325.9
C-O: C=C[CH]OC(C)=O + CSC=CC[O]; 324.3
C-O: C=CC([O])OC(C)=O + [CH2]C=CSC; 295.7
C-S: C=CC(OCC=C[S])OC(C)=O + [CH3]; 291.9

CCC(S)C(=O)NCBr

N-H: CCC(S)C(=O)[N]CBr + [H]; 459.1
C-H: [CH2]CC(S)C(=O)NCBr + [H]; 425.2
C-H: C[CH]C(S)C(=O)NCBr + [H]; 410.3
C-N: CCC(S)[C]=O + [NH]CBr; 408.7
C-N: CCC(S)C([NH])=O + [CH2]Br; 403.2
C-H: CCC(S)C(=O)N[CH]Br + [H]; 402.1
C-C: [CH3] + [CH2]C(S)C(=O)NCBr; 374.7
S-H: CCC([S])C(=O)NCBr + [H]; 364.1
C-H: CC[C](S)C(=O)NCBr + [H]; 362.6
C-C: CC[CH]S + O=[C]NCBr; 349.1
C-C: [CH2]C + O=C([CH]S)NCBr; 318.3
C-S: CC[CH]C(=O)NCBr + [SH]; 286.4
C-Br: [CH2]NC(=O)C(S)CC + [Br]; 269.6

C=CC(C=O)C=CC(=O)OC

C-H: C=CC(C=O)C=[C]C(=O)OC + [H]; 467.7
C-H: [CH]=CC(C=O)C=CC(=O)OC + [H]; 463.7
C-H: C=CC([C]=CC(=O)OC)C=O + [H]; 458.4
C-H: C=[C]C(C=O)C=CC(=O)OC + [H]; 455.9
C-C: [CH]=CC(C=C)C=O + CO[C]=O; 443.5
C-O: C=CC(C=O)C=C[C]=O + C[O]; 417.5
C-H: [CH2]OC(=O)C=CC(C=C)C=O + [H]; 415.4
C-H: C=CC([C]=O)C=CC(=O)OC + [H]; 373.4
C-O: C=CC(C=O)C=CC([O])=O + [CH3]; 368.8
C-C: C=C[CH]C=O + [CH]=CC(=O)OC; 338.5
C-C: [CH]=C + COC(=O)C=C[CH]C=O; 329.4
C-H: C=C[C](C=O)C=CC(=O)OC + [H]; 300.0
C-C: C=C[CH]C=CC(=O)OC + [CH]=O; 229.5

CC#CCC(=O)CC(O)C1CO1

C-C: [CH3] + [C]#CCC(=O)CC(O)C1CO1; 529.3
C-C: [C]#CC + [CH2]C(=O)CC(O)C1CO1; 494.1
O-H: CC#CCC(=O)CC([O])C1CO1 + [H]; 460.9
C-H: CC#CCC(=O)CC(O)C1[CH]O1 + [H]; 438.1
C-H: CC#CCC(=O)CC(O)[C]1CO1 + [H]; 436.0
C-O: CC#CCC(=O)C[CH]C1CO1 + [OH]; 400.4
C-H: CC#CCC(=O)[CH]C(O)C1CO1 + [H]; 389.8
C-C: CC#CCC(=O)C[CH]O + [CH]1CO1; 387.7
C-H: CC#CCC(=O)C[C](O)C1CO1 + [H]; 385.9
C-H: [CH2]C#CCC(=O)CC(O)C1CO1 + [H]; 383.3
C-C: CC#CC[C]=O + [CH2]C(O)C1CO1; 362.0
C-H: CC#C[CH]C(=O)CC(O)C1CO1 + [H]; 353.2
C-C: [CH2]C(=O)CC#CC + O[CH]C1CO1; 330.7
C-C: [CH2]C#CC + O=[C]CC(O)C1CO1; 304.4